# Proton affinities (calculated, isolated molecules, 298.15 K, ±0.02 eV)

## CSc1cccc(CCCO)c1

ion formed: atom; proton affinity (eV)
C[SH+]c1cccc(CCCO)c1: S; 8.905
CSc1cccc(CCC[OH2+])c1: O; 8.760

## CSc1cccc(CCN(C)C)c1

CSc1cccc(CC[NH+](C)C)c1: N; 10.251
C[SH+]c1cccc(CCN(C)C)c1: S; 8.977

## CSc1cccc(CCO)c1

C[SH+]c1cccc(CCO)c1: S; 8.875
CSc1cccc(CC[OH2+])c1: O; 8.474